# Electron affinities of radicals, calculated (gas phase, 298.15 K, from a machine-learned potential, ±2 kJ/mol)

radical,anion,electron affinity (kJ/mol)
C=CC=C[CH]S(C)(=O)=O,C=CC=C[CH-]S(C)(=O)=O,204.1
C=CC=CC[S],C=CC=CC[S-],215.1
[CH2]S(=O)(=O)CC=CC=C,C=CC=CCS([CH2-])(=O)=O,226.9